**Proton affinities (calculated, isolated molecules, 298.15 K, from a machine-learned potential, ±2 kJ/mol)**

**Fc1ccnc(-c2ccco2)n1**

ion formed: atom; proton affinity (kJ/mol)
Fc1cc[nH+]c(-c2ccco2)n1: N; 921
Fc1ccnc(-c2ccco2)[nH+]1: N; 893

**CCCNC(=O)C(N)C(=O)O**

CCCNC(=O)C([NH3+])C(=O)O: N; 911
CCCNC(=[OH+])C(N)C(=O)O: O; 896

**O=P(O)(O)OCc1ccncc1**

O=P(O)(O)OCc1cc[nH+]cc1: N; 946
OP(O)(=[OH+])OCc1ccncc1: O; 861
O=P(O)(O)[OH+]Cc1ccncc1: O; 746
O=P(O)([OH2+])OCc1ccncc1: O; 736

**CN(C)CC(C)(C)Cl**

C[NH+](C)CC(C)(C)Cl: N; 960

**NCC(=O)CO**

[NH3+]CC(=O)CO: N; 906

**CC(=O)CC=CC(=O)COC(C)=O**

CC(=O)CC=CC(=[OH+])COC(C)=O: O; 888

**CS(=O)(=O)c1ccc(CO)nn1**

CS(=O)(=O)c1ccc(CO)[nH+]n1: N; 907
CS(=O)(=O)c1ccc(CO)n[nH+]1: N; 898
CS(=O)(=[OH+])c1ccc(CO)nn1: O; 827